**Enthalpies of isomers, computed (isolated molecules, 298.15 K)**

**C6H10O2Si (±0.008 eV)**

isomer: enthalpy above the lowest of these (eV)
O=C[C@@H]1CC[C@H]([SiH3])C1=O: 0.010
O=C[C@@H]1CC[C@@H]([SiH3])C1=O: 0.000

**C7H11NO3 (±0.02 eV)**

CC(=O)N[C@@H]1C[C@H](C=O)CO1: 0.254
CC(C)(C)C(=O)C(=O)C(N)=O: 0.000
O=C(O)[C@@H]1CCC[C@H]1/C=N/O: 1.133
CC(=O)C(=O)/C=C/[C@@H](O)CN: 1.099
CN(C)/C=C/C(=O)OCC=O: 1.046

**C12H23NO (±0.01 eV)**

CC[C@@H]1C[C@@H]2CCCC[C@H]2O[C@]1(C)N: 0.000
CC[C@@H]1C[C@H]2CCCC[C@@H]2O[C@@]1(C)N: 0.207
CC[C@@H]1C[C@@H]2CCCC[C@@H]2O[C@@]1(C)N: 0.194
CC[C@@H]1C[C@@H]2CCCC[C@@H]2O[C@]1(C)N: 0.247

**C6H11NO3Si (±0.02 eV)**

O=C1NC(=O)[C@@H](CCO)[C@@H]1[SiH3]: 0.000
CC(=O)C/C=N\OC(=O)C[SiH3]: 2.324
CC(=O)NC(=O)CCC(=O)[SiH3]: 0.522